**Computed tautomeric equilibria (gas phase, 298.15 K, ±2 kJ/mol)**

tautomer A: tautomer B | ΔH (A to B) (kJ/mol) | ΔG (A to B) (kJ/mol) | B at equilibrium (%)
COC(O)=C1COC(Cl)C1: COC(=O)C1COC(Cl)C1 | -114.6 | -112.5 | >99
COC(O)=C1COC(N(C)C)C1: COC(=O)C1COC(N(C)C)C1 | -117.4 | -114.4 | >99
COC(O)=C1COC(NC(C)=O)C1: COC(=O)C1COC(NC(C)=O)C1 | -115.3 | -117.5 | >99
C=C(O)NC1CC(=C(O)OC)CO1: COC(=O)C1COC(NC(C)=O)C1 | -222.2 | -224.1 | >99
C=C(O)NC1CC(C(=O)OC)CO1: COC(=O)C1COC(NC(C)=O)C1 | -108.4 | -112.6 | >99
COC(O)=C1COC(N=C(C)O)C1: COC(=O)C1COC(NC(C)=O)C1 | -160.5 | -161.5 | >99
C=C(O)OC1CC(C(=O)OC)CO1: COC(=O)C1COC(OC(C)=O)C1 | -106.1 | -105.0 | >99
C=C(O)OC1CC(=C(O)OC)CO1: COC(=O)C1COC(OC(C)=O)C1 | -220.2 | -218.8 | >99
COC(O)=C1COC(OC(C)=O)C1: COC(=O)C1COC(OC(C)=O)C1 | -117.6 | -113.5 | >99
COC(O)=C1COC(OC)C1: COC(=O)C1COC(OC)C1 | -115.8 | -112.5 | >99
COC(O)=C1COC(S)C1: COC(=O)C1COC(S)C1 | -115.8 | -112.7 | >99
COC(O)=C1COC(SC)C1: COC(=O)C1COC(SC)C1 | -116.5 | -113.1 | >99
COC(O)=C1COC(=[N+]([O-])O)C1: COC(=O)C1COC([N+](=O)[O-])C1 | -179.8 | -174.6 | >99
COC(O)=C1C=C([NH+]([O-])O)OC1: COC(=O)C1COC([N+](=O)[O-])C1 | -253.0 | -249.9 | >99
COC(O)=C1COC([N+](=O)[O-])C1: COC(=O)C1COC([N+](=O)[O-])C1 | -114.9 | -113.1 | >99
COC(=O)C1C=C([NH+]([O-])O)OC1: COC(=O)C1COC([N+](=O)[O-])C1 | -158.9 | -156.2 | >99
COC(O)=C1COC(c2ccccc2)C1: COC(=O)C1COC(c2ccccc2)C1 | -115.2 | -110.7 | >99
COC1CC(=C(O)O)CO1: COC1CC(C(=O)O)CO1 | -106.2 | -102.2 | >99
COC1CC(=CO)CO1: COC1CC(C=O)CO1 | -35.8 | -36.1 | >99
C=C(O)OC1COC(OC)C1: COC1CC(OC(C)=O)CO1 | -108.6 | -111.4 | >99